Relaxed molecules: computed positions (Å); atoms in the order of the SMILES, hydrogens last

{"atoms": ["C", "C", "C", "S", "C", "C", "C", "O", "Si", "C", "C", "C", "H", "H", "H", "H", "H", "H", "H", "H", "H", "H", "H", "H", "H", "H", "H", "H", "H", "H"],
 "positions": [[-0.251, 2.607, 0.684], [0.351, 1.417, 0.748], [-0.305, 0.121, 0.414], [0.628, -0.788, -0.854], [0.514, 0.322, -2.201], [0.665, -0.042, -3.478], [0.659, 0.952, -4.594], [1.917, 1.018, -5.258], [-0.49, -0.993, 1.948], [1.196, -1.304, 2.682], [-1.576, -0.075, 3.154], [-1.292, -2.596, 1.436], [-1.279, 2.699, 0.357], [0.268, 3.512, 0.966], [1.387, 1.356, 1.066], [-1.315, 0.299, 0.029], [0.348, 1.361, -1.932], [0.836, -1.08, -3.739], [-0.053, 0.662, -5.364], [0.365, 1.935, -4.213], [2.584, 1.181, -4.589], [1.119, -1.971, 3.542], [1.661, -0.378, 3.021], [1.864, -1.769, 1.956], [-1.714, -0.656, 4.067], [-2.563, 0.115, 2.728], [-1.139, 0.886, 3.426], [-0.658, -3.156, 0.75], [-2.245, -2.416, 0.938], [-1.483, -3.222, 2.309]]}

Bonds of each atom but hydrogen, with their lengths:
C1: C2 1.335, H13 1.083, H14 1.081
C2: C1 1.335, C3 1.490, H15 1.085
C3: C2 1.490, S4 1.818, Si9 1.905, H16 1.095
S4: C3 1.818, C5 1.749
C5: S4 1.749, C6 1.336, H17 1.086
C6: C5 1.336, C7 1.494, H18 1.084
C7: C6 1.494, O8 1.424, H19 1.088, H20 1.094
O8: C7 1.424, H21 0.959
Si9: C3 1.905, C10 1.865, C11 1.865, C12 1.864
C10: Si9 1.865, H22 1.091, H23 1.090, H24 1.091
C11: Si9 1.865, H25 1.091, H26 1.092, H27 1.090
C12: Si9 1.864, H28 1.089, H29 1.090, H30 1.091

Double bonds: C1=C2, C5=C6

SMILES: C=C[C@@H](S/C=C/CO)[Si](C)(C)C

{"atoms": ["N", "C", "O", "Br", "C", "C", "C", "C", "C", "O", "H", "H", "H", "H", "H", "H", "H", "H"],
 "positions": [[1.076, -1.544, -1.044], [-0.13, -1.743, -0.377], [-0.727, -2.863, -0.911], [0.155, -2.161, 1.64], [-1.032, -0.509, -0.421], [-0.405, 0.742, 0.07], [0.458, 1.629, -0.495], [0.715, 2.63, 0.495], [-0.018, 2.276, 1.578], [-0.706, 1.13, 1.339], [1.575, -0.743, -0.686], [1.653, -2.373, -1.02], [-1.42, -3.149, -0.31], [-1.935, -0.715, 0.151], [-1.301, -0.397, -1.472], [0.845, 1.581, -1.498], [1.348, 3.495, 0.408], [-0.155, 2.711, 2.55]]}

Bonds of each atom but hydrogen, with their lengths:
N1: C2 1.392, H11 1.009, H12 1.010
C2: N1 1.392, O3 1.377, Br4 2.079, C5 1.529
O3: C2 1.377, H13 0.961
Br4: C2 2.079
C5: C2 1.529, C6 1.483, H14 1.089, H15 1.091
C6: C5 1.483, C7 1.360, O10 1.361
C7: C6 1.360, C8 1.431, H16 1.076
C8: C7 1.431, C9 1.355, H17 1.075
C9: C8 1.355, O10 1.358, H18 1.074
O10: C6 1.361, C9 1.358

Aromatic bonds: C6:C7, C6:O10, C7:C8, C8:C9, C9:O10

SMILES: N[C@@](O)(Br)Cc1ccco1